Computed reaction enthalpies from bond strengths (isolated molecules, 298.15 K, bond dissociation enthalpies in kcal/mol, from a machine-learned potential, ±0.6 kcal/mol):

C#CCC1CC1CN + hydrogen fluoride, F → fluoromethylacetylene, C#CCF + aminomethylcyclopropane, NCC1CC1: ΔH 18.0 kcal/mol
  broken: C-C in C#CCC1CC1CN 88.0, F-H in hydrogen fluoride, F 136.3
  formed: C-F in fluoromethylacetylene, C#CCF 97.5, C-H in aminomethylcyclopropane, NCC1CC1 108.8

N#CCC(=O)OCc1ccccc1 + chlorine, ClCl → hydrogen chloride, Cl + N#CCC(=O)OCc1ccc(Cl)cc1: ΔH -29.2 kcal/mol
  broken: H-C in N#CCC(=O)OCc1ccccc1 112.9, Cl-Cl in chlorine, ClCl 57.8
  formed: H-Cl in hydrogen chloride, Cl 103.0, C-Cl in N#CCC(=O)OCc1ccc(Cl)cc1 96.9

CC(=O)CCC(=NO)[Si](C)(C)C + chlorine, ClCl → CC(=O)CC(Cl)C(=NO)[Si](C)(C)C + hydrogen chloride, Cl: ΔH -27.6 kcal/mol
  broken: C-H in CC(=O)CCC(=NO)[Si](C)(C)C 87.9, Cl-Cl in chlorine, ClCl 57.8
  formed: C-Cl in CC(=O)CC(Cl)C(=NO)[Si](C)(C)C 70.3, H-Cl in hydrogen chloride, Cl 103.0

CCCSCBr + methane, C → propane, CCC + CSCBr: ΔH 3.6 kcal/mol
  broken: C-C in CCCSCBr 83.1, C-H in methane, C 104.7
  formed: C-C in propane, CCC 89.0, C-H in CSCBr 95.2

O=C(Cc1ccccc1)OO[N+](=O)[O-] + hydrogen, [H][H] → O=[NH+][O-] + O=C(Cc1ccccc1)OO: ΔH -34.4 kcal/mol
  broken: N-O in O=C(Cc1ccccc1)OO[N+](=O)[O-] 28.9, H-H in hydrogen, [H][H] 104.1
  formed: N-H in O=[NH+][O-] 70.4, O-H in O=C(Cc1ccccc1)OO 97.0